## Reaction enthalpies from bond strengths (computed, gas phase, 298.15 K, bond dissociation enthalpies in kcal/mol, ±0.5 kcal/mol)

C#CCC1CCC=C1F + CCl → CCC1CCC=C1F + C#CCl: ΔH 9.6 kcal/mol
  broken: C-C in C#CCC1CCC=C1F 125.9, C-Cl in CCl 83.6
  formed: C-C in CCC1CCC=C1F 90.3, C-Cl in C#CCl 109.6